# Computed torsional profiles (isolated molecules, the rest relaxed at each angle, atoms numbered as in the SMILES, hydrogens last, ±0.004 eV)

## CC=C=CC(N)=O

C3-C4-C5-N6 angle (degrees)  relative energy (eV)
-165                         0.094
-150                         0.120
-135                         0.162
-120                         0.207
-105                         0.235
-90                          0.227
-75                          0.186
-60                          0.130
-45                          0.075
-30                          0.032
-15                          0.007
0                            0.000
15                           0.007
30                           0.032
45                           0.075
60                           0.130
75                           0.186
90                           0.227
105                          0.235
120                          0.207
135                          0.162
150                          0.120
165                          0.094
180                          0.086

## C#C[C@@H]1C[N@@]1NC(C)=O

C4-N5-N6-C7 angle (degrees)  relative energy (eV)
-165                         0.024
-150                         0.019
-135                         0.021
-120                         0.030
-105                         0.050
-90                          0.086
-75                          0.135
-60                          0.156
-45                          0.230
-30                          0.297
-15                          0.361
0                            0.349
15                           0.337
30                           0.335
45                           0.341
60                           0.346
75                           0.368
90                           0.328
105                          0.242
120                          0.166
135                          0.084
150                          0.020
165                          0.000
180                          0.011

## CC(=O)/C=C(/O)[SiH3]

C1-C2-C4-C5 angle (degrees)  relative energy (eV)
-165                         0.026
-150                         0.102
-135                         0.215
-120                         0.351
-105                         0.489
-90                          0.577
-75                          0.571
-60                          0.527
-45                          0.483
-30                          0.433
-15                          0.404
0                            0.394
15                           0.404
30                           0.433
45                           0.483
60                           0.527
75                           0.571
90                           0.577
105                          0.489
120                          0.351
135                          0.215
150                          0.102
165                          0.026
180                          0.000